# Computed conformers (gas phase, atoms numbered as in the SMILES, hydrogens last, from a machine-learned potential, ±0.4 kJ/mol)

## COCCC(=O)OCc1ccncc1

| conformer | shape | ΔE (kJ/mol) |
| --- | --- | --- |
| 1 | C1-O2-C3-C4 174°; O2-C3-C4-C5 -64°; C3-C4-C5-O6 -54°; C4-C5-O7-C8 -178°; C5-O7-C8-C9 84° | 0.0 |
| 2 | C1-O2-C3-C4 171°; O2-C3-C4-C5 -60°; C3-C4-C5-O6 -64°; C4-C5-O7-C8 -170°; C5-O7-C8-C9 75° | 3.0 |
| 3 | C1-O2-C3-C4 180°; O2-C3-C4-C5 -180°; C3-C4-C5-O6 4°; C4-C5-O7-C8 -178°; C5-O7-C8-C9 84° | 4.6 |
| 4 | C1-O2-C3-C4 176°; O2-C3-C4-C5 -57°; C3-C4-C5-O6 132°; C4-C5-O7-C8 176°; C5-O7-C8-C9 -76° | 5.0 |
| 5 | C1-O2-C3-C4 174°; O2-C3-C4-C5 -66°; C3-C4-C5-O6 -45°; C4-C5-O7-C8 179°; C5-O7-C8-C9 171° | 5.0 |

## NC[C@H]1CCC[C@H](S)[C@H]1S

| conformer | shape | ΔE (kJ/mol) |
| --- | --- | --- |
| 1 | H11-N1-C2-C3 -64°; N1-C2-C3-C4 -176°; C6-C7-S8-H23 168°; C7-C9-S10-H25 -155°; C2 on C3 equatorial; S8 on C7 axial; S10 on C9 axial | 0.0 |
| 2 | H11-N1-C2-C3 -159°; N1-C2-C3-C4 -177°; C6-C7-S8-H23 173°; C7-C9-S10-H25 75°; C2 on C3 equatorial; S8 on C7 axial; S10 on C9 axial | 2.8 |
| 3 | H11-N1-C2-C3 -163°; N1-C2-C3-C4 -177°; C6-C7-S8-H23 63°; C7-C9-S10-H25 -66°; C2 on C3 equatorial; S8 on C7 axial; S10 on C9 axial | 4.9 |
| 4 | H11-N1-C2-C3 69°; N1-C2-C3-C4 67°; C6-C7-S8-H23 166°; C7-C9-S10-H25 -158°; C2 on C3 equatorial; S8 on C7 axial; S10 on C9 axial | 7.6 |
| 5 | H11-N1-C2-C3 54°; N1-C2-C3-C4 67°; C6-C7-S8-H23 167°; C7-C9-S10-H25 -65°; C2 on C3 equatorial; S8 on C7 axial; S10 on C9 axial | 8.1 |